**Isomers of C50 with a closed shell (machine-learned potential, ±4 kcal/mol), calculated**

| cage | pairs of pentagons that share an edge | roundness (shortest over longest axis) | energy above the lowest C50 cage with a closed shell (kcal/mol) |
| --- | --- | --- | --- |
| C50 no. 237 | 8 | 0.82 | 66.3 |
| C50 no. 243 | 9 | 0.76 | 105.0 |
| C50 no. 33 | 12 | 0.66 | 141.7 |
| C50 no. 199 | 8 | 0.85 | 52.9 |
| C50 no. 190 | 10 | 0.75 | 105.2 |
| C50 no. 186 | 9 | 0.81 | 88.5 |
| C50 no. 175 | 11 | 0.67 | 155.3 |
| C50 no. 82 | 10 | 0.67 | 115.9 |
| C50 no. 77 | 10 | 0.63 | 121.2 |
| C50 no. 250 | 8 | 0.87 | 65.9 |
| C50 no. 105 | 9 | 0.70 | 98.0 |
| C50 no. 102 | 9 | 0.75 | 93.0 |